Computed conformers (isolated molecules, atoms numbered as in the SMILES, hydrogens last, from a machine-learned potential, ±0.1 kcal/mol):

**C#C[C@@H]1CC[C@]1(C(C)=O)C(=O)OCB(O)O**

conformer: shape, relative energy (kcal/mol)
1: C5-C6-C7-C8 -88°; C5-C6-C10-O11 175°; C6-C10-O12-C13 178°; C10-O12-C13-B14 71°; O12-C13-B14-O15 -177°, 0.00
2: C5-C6-C7-C8 -176°; C5-C6-C10-O11 25°; C6-C10-O12-C13 173°; C10-O12-C13-B14 75°; O12-C13-B14-O15 -53°; hydrogen bond O15-H···O11 1.90 Å, 1.85
3: C5-C6-C7-C8 162°; C5-C6-C10-O11 150°; C6-C10-O12-C13 -173°; C10-O12-C13-B14 -70°; O12-C13-B14-O15 -20°, 2.23
4: C5-C6-C7-C8 -80°; C5-C6-C10-O11 -3°; C6-C10-O12-C13 -176°; C10-O12-C13-B14 -42°; O12-C13-B14-O15 138°, 4.87
5: C5-C6-C7-C8 -178°; C5-C6-C10-O11 -146°; C6-C10-O12-C13 178°; C10-O12-C13-B14 55°; O12-C13-B14-O15 -150°, 6.43

**C#C[C@@H]1CC[C@]1(C)C#Cc1cccs1**

1: differs in other angles, 0.00
2: differs in other angles, 0.10
3: differs in other angles, 0.98

**C#C[C@@H]1CC[C@]1(O[C@@H]1COCC[C@@H]1NC)[P@@](C)CC#N**

1: C5-C6-O7-C8 58°; C6-O7-C8-C9 -133°; C12-C13-N14-C15 74°; C5-C6-P16-C17 64°; C6-P16-C18-C19 66°; O7 on C8 equatorial; N14 on C13 axial, 0.00
2: C5-C6-O7-C8 178°; C6-O7-C8-C9 -47°; C12-C13-N14-C15 158°; C5-C6-P16-C17 -39°; C6-P16-C18-C19 105°; O7 on C8 axial; N14 on C13 equatorial, 0.69
3: C5-C6-O7-C8 34°; C6-O7-C8-C9 -103°; C12-C13-N14-C15 165°; C5-C6-P16-C17 69°; C6-P16-C18-C19 49°; O7 on C8 axial; N14 on C13 equatorial, 2.37
4: C5-C6-O7-C8 148°; C6-O7-C8-C9 -104°; C12-C13-N14-C15 75°; C5-C6-P16-C17 96°; C6-P16-C18-C19 -81°; O7 on C8 equatorial; N14 on C13 axial, 4.10
5: C5-C6-O7-C8 -66°; C6-O7-C8-C9 -111°; C12-C13-N14-C15 67°; C5-C6-P16-C17 -153°; C6-P16-C18-C19 81°; O7 on C8 axial; N14 on C13 equatorial, 5.08

**C#C[C@@H]1CC[C@]1(O[C@@H]1COCC[C@H]1NC)[P@](C)CC#N**

1: C5-C6-O7-C8 22°; C6-O7-C8-C9 -87°; C12-C13-N14-C15 -69°; C5-C6-P16-C17 178°; C6-P16-C18-C19 -80°; O7 on C8 axial; N14 on C13 axial, 0.00
2: C5-C6-O7-C8 50°; C6-O7-C8-C9 -117°; C12-C13-N14-C15 -89°; C5-C6-P16-C17 179°; C6-P16-C18-C19 -78°; O7 on C8 equatorial; N14 on C13 equatorial, 0.26
3: C5-C6-O7-C8 71°; C6-O7-C8-C9 -152°; C12-C13-N14-C15 -63°; C5-C6-P16-C17 -180°; C6-P16-C18-C19 73°, 2.37
4: C5-C6-O7-C8 47°; C6-O7-C8-C9 -113°; C12-C13-N14-C15 -160°; C5-C6-P16-C17 58°; C6-P16-C18-C19 64°; O7 on C8 axial; N14 on C13 axial, 2.57
5: C5-C6-O7-C8 -64°; C6-O7-C8-C9 -120°; C12-C13-N14-C15 -162°; C5-C6-P16-C17 -52°; C6-P16-C18-C19 176°; O7 on C8 axial; N14 on C13 axial, 4.19

**C#C[C@@H]1CC[C@]1([Si](C)(C)C)S(=O)(=O)NC=O**

1: C5-C6-Si7-C8 150°; C5-C6-S11-O12 -171°; C6-S11-N14-C15 95°; S11-N14-C15-O16 -171°, 0.00
2: C5-C6-Si7-C8 -50°; C5-C6-S11-O12 -47°; C6-S11-N14-C15 -116°; S11-N14-C15-O16 -176°, 1.34
3: C5-C6-Si7-C8 -166°; C5-C6-S11-O12 84°; C6-S11-N14-C15 111°; S11-N14-C15-O16 177°, 1.71
4: C5-C6-Si7-C8 56°; C5-C6-S11-O12 -37°; C6-S11-N14-C15 -115°; S11-N14-C15-O16 -176°, 2.73